**Torsional energies of O=CC(=O)c1ccccc1 (computed, isolated molecules, the rest relaxed at each angle, atoms numbered as in the SMILES, hydrogens last, from a machine-learned potential, ±0.1 kcal/mol)**

| O1-C2-C3-O4 angle (degrees) | energy (kcal/mol) |
| --- | --- |
| 0 | 4.7 |
| 30 | 4.1 |
| 60 | 3.9 |
| 90 | 3.1 |
| 120 | 1.1 |
| 150 | 0.1 |
| 180 | 0.1 |
| 210 | 0.1 |
| 240 | 1.1 |
| 270 | 3.1 |
| 300 | 3.9 |
| 330 | 4.1 |